Calculated isomers (isolated molecules, 298.15 K, machine-learned potential, ±1.1 kJ/mol)

C8H14F2O2Si

{"isomer": "C[Si](C)(C)COC(=O)/C=C\\C(F)F", "relative_enthalpy_kj_per_mol": 5.0}
{"isomer": "C[Si](C)(C)COC(=O)/C=C/C(F)F", "relative_enthalpy_kj_per_mol": 0.0}

C10H19NO3

{"isomer": "CCO[C@@H]1CCN[C@@H](C(=O)OC)CC1", "relative_enthalpy_kj_per_mol": 3.1}
{"isomer": "CCO[C@@H]1CCN[C@H](C(=O)OC)CC1", "relative_enthalpy_kj_per_mol": 0.0}

C5H8N2O2

{"isomer": "CCNC(=O)OCC#N", "relative_enthalpy_kj_per_mol": 7.2}
{"isomer": "CCOC(=O)NCC#N", "relative_enthalpy_kj_per_mol": 0.0}

C13H14O4

{"isomer": "CC(=O)OCOC(=O)/C=C\\c1ccc(C)cc1", "relative_enthalpy_kj_per_mol": 19.4}
{"isomer": "CC(=O)OCOC(=O)/C=C/c1ccc(C)cc1", "relative_enthalpy_kj_per_mol": 0.0}